# Conformers, computed (gas phase, atoms numbered as in the SMILES, hydrogens last, ±0.1 kcal/mol)

## OB(O)[C@]1(C(F)(F)F)COCC[C@H]1OC(F)(F)F

conformer: shape, ΔE (kcal/mol)
- 1: H19-O1-B2-O3 -3°; O1-B2-O3-H20 176°; O1-B2-C4-C5 159°; B2-C4-C5-F6 54°; C12-C13-O14-C15 -105°; B2 on C4 equatorial; C5 on C4 axial; O14 on C13 equatorial, 0.00
- 2: H19-O1-B2-O3 -2°; O1-B2-O3-H20 174°; O1-B2-C4-C5 167°; B2-C4-C5-F6 -66°; C12-C13-O14-C15 -69°; B2 on C4 equatorial; C5 on C4 axial; O14 on C13 equatorial, 0.73
- 3: H19-O1-B2-O3 -172°; O1-B2-O3-H20 2°; O1-B2-C4-C5 -65°; B2-C4-C5-F6 -45°; C12-C13-O14-C15 -73°; B2 on C4 axial; C5 on C4 equatorial; O14 on C13 axial, 1.92
- 4: H19-O1-B2-O3 0°; O1-B2-O3-H20 -1°; O1-B2-C4-C5 85°; B2-C4-C5-F6 -48°; C12-C13-O14-C15 -101°; B2 on C4 axial; C5 on C4 equatorial; O14 on C13 axial, 2.26
- 5: H19-O1-B2-O3 -4°; O1-B2-O3-H20 1°; O1-B2-C4-C5 180°; B2-C4-C5-F6 -65°; C12-C13-O14-C15 -103°; B2 on C4 equatorial; C5 on C4 axial; O14 on C13 equatorial, 5.06

## OB(O)[C@]1(C(F)(F)F)COCC[C@@H]1OC(F)(F)F

- 1: H19-O1-B2-O3 -175°; O1-B2-O3-H20 1°; O1-B2-C4-C5 -96°; B2-C4-C5-F6 175°; C12-C13-O14-C15 103°; B2 on C4 axial; C5 on C4 equatorial; O14 on C13 equatorial; hydrogen bond O1-H···O14 1.97 Å, 0.00
- 2: H19-O1-B2-O3 -178°; O1-B2-O3-H20 176°; O1-B2-C4-C5 144°; B2-C4-C5-F6 -61°; C12-C13-O14-C15 101°; B2 on C4 axial; C5 on C4 equatorial; O14 on C13 equatorial; hydrogen bond O1-H···O10 1.92 Å, 0.30
- 3: H19-O1-B2-O3 -1°; O1-B2-O3-H20 1°; O1-B2-C4-C5 -124°; B2-C4-C5-F6 171°; C12-C13-O14-C15 99°; B2 on C4 axial; C5 on C4 equatorial; O14 on C13 equatorial, 5.58

## OB(O)[C@]1(C(F)F)NC[C@H](N[C@H]2CCC[C@]3(O)NCS[C@H]3O2)CS1

- 1: H25-O1-B2-O3 179°; O1-B2-O3-H26 -1°; O1-B2-C4-C5 -31°; B2-C4-C5-F6 -56°; C9-C10-N11-C12 -177°; hydrogen bond N8-H···O3 2.26 Å; hydrogen bond O17-H···O22 1.99 Å, 0.00
- 2: H25-O1-B2-O3 175°; O1-B2-O3-H26 178°; O1-B2-C4-C5 76°; B2-C4-C5-F6 -53°; C9-C10-N11-C12 -177°; hydrogen bond O17-H···O22 2.00 Å, 3.21
- 3: H25-O1-B2-O3 -174°; O1-B2-O3-H26 0°; O1-B2-C4-C5 -53°; B2-C4-C5-F6 54°; C9-C10-N11-C12 84°, 6.10
- 4: H25-O1-B2-O3 175°; O1-B2-O3-H26 1°; O1-B2-C4-C5 142°; B2-C4-C5-F6 -179°; C9-C10-N11-C12 74°; hydrogen bond O1-H···N8 2.17 Å; hydrogen bond O17-H···O22 1.97 Å, 6.66
- 5: H25-O1-B2-O3 -176°; O1-B2-O3-H26 -178°; O1-B2-C4-C5 41°; B2-C4-C5-F6 -180°; C9-C10-N11-C12 137°; B2 on C4 equatorial; C5 on C4 axial; N11 on C10 axial, 7.45

## OB(O)[C@]1(C(F)F)NC[C@H](N[C@H]2CCC[C@]3(O)NCS[C@@H]3O2)CS1

- 1: H25-O1-B2-O3 177°; O1-B2-O3-H26 -170°; O1-B2-C4-C5 -28°; B2-C4-C5-F6 179°; C9-C10-N11-C12 -39°; hydrogen bond O3-H···O22 2.06 Å, 0.00
- 2: H25-O1-B2-O3 -1°; O1-B2-O3-H26 -174°; O1-B2-C4-C5 -98°; B2-C4-C5-F6 -175°; C9-C10-N11-C12 82°; B2 on C4 axial; C5 on C4 equatorial; N11 on C10 equatorial; hydrogen bond O3-H···N8 2.28 Å, 1.63
- 3: H25-O1-B2-O3 3°; O1-B2-O3-H26 2°; O1-B2-C4-C5 -22°; B2-C4-C5-F6 -62°; C9-C10-N11-C12 160°; B2 on C4 axial; C5 on C4 equatorial; N11 on C10 equatorial, 4.04
- 4: H25-O1-B2-O3 -2°; O1-B2-O3-H26 -175°; O1-B2-C4-C5 119°; B2-C4-C5-F6 49°; C9-C10-N11-C12 68°, 5.69
- 5: H25-O1-B2-O3 3°; O1-B2-O3-H26 -1°; O1-B2-C4-C5 -29°; B2-C4-C5-F6 -52°; C9-C10-N11-C12 61°; hydrogen bond N8-H···O3 2.23 Å, 8.06

## OB(O)[C@]1(CCCN2CCCC2)Cc2nnc(Br)c(F)c21

- 1: H22-O1-B2-O3 -180°; O1-B2-O3-H23 0°; O1-B2-C4-C5 -144°; B2-C4-C5-C6 76°; C4-C5-C6-C7 -62°, 0.00
- 2: H22-O1-B2-O3 -2°; O1-B2-O3-H23 2°; O1-B2-C4-C5 147°; B2-C4-C5-C6 -63°; C4-C5-C6-C7 180°, 1.99
- 3: H22-O1-B2-O3 1°; O1-B2-O3-H23 0°; O1-B2-C4-C5 -141°; B2-C4-C5-C6 -171°; C4-C5-C6-C7 -72°, 2.47
- 4: H22-O1-B2-O3 -1°; O1-B2-O3-H23 1°; O1-B2-C4-C5 38°; B2-C4-C5-C6 63°; C4-C5-C6-C7 179°, 2.50
- 5: H22-O1-B2-O3 1°; O1-B2-O3-H23 0°; O1-B2-C4-C5 -149°; B2-C4-C5-C6 177°; C4-C5-C6-C7 -174°, 2.91

## OB(O)[C@]1(CCc2ccco2)CC[C@H]2CS[C@@H]2S1

- 1: H19-O1-B2-O3 5°; O1-B2-O3-H20 179°; O1-B2-C4-C5 36°; B2-C4-C5-C6 71°; C4-C5-C6-C7 -63°; B2 on C4 equatorial; C5 on C4 axial; C15 on C14 equatorial; S16 on C17 equatorial, 0.00
- 2: H19-O1-B2-O3 -5°; O1-B2-O3-H20 9°; O1-B2-C4-C5 -143°; B2-C4-C5-C6 69°; C4-C5-C6-C7 -60°; B2 on C4 equatorial; C5 on C4 axial; C15 on C14 equatorial; S16 on C17 equatorial, 3.54
- 3: H19-O1-B2-O3 6°; O1-B2-O3-H20 -9°; O1-B2-C4-C5 71°; B2-C4-C5-C6 67°; C4-C5-C6-C7 -63°; B2 on C4 equatorial; C5 on C4 axial; C15 on C14 equatorial; S16 on C17 equatorial, 5.59